Distorted molecules, computed positions (nm) and forces (kJ/mol/nm, ±9). Atoms in the order of the SMILES, hydrogens last

C[S@](=O)[C@@H]1CC[C@H]1S

Energy above the relaxed shape: 23.4 kJ/mol

{"atoms": ["C", "S", "O", "C", "C", "C", "C", "S", "H", "H", "H", "H", "H", "H", "H", "H", "H", "H"],
 "positions": [[0.1258, 0.1831, 0.1234], [0.1834, 0.0443, 0.0239], [0.197, 0.0947, -0.1121], [0.0311, -0.0459, 0.0298], [0.0243, -0.1663, -0.0642], [-0.1187, -0.1325, -0.1085], [-0.0938, 0.0115, -0.0529], [-0.2207, 0.0979, 0.0337], [0.1012, 0.1505, 0.2271], [0.0391, 0.2299, 0.0759], [0.2084, 0.2564, 0.1303], [0.004, -0.0729, 0.134], [0.0945, -0.1501, -0.1482], [0.0436, -0.2644, -0.0155], [-0.1914, -0.1822, -0.0491], [-0.1375, -0.1347, -0.2134], [-0.0493, 0.0744, -0.1281], [-0.2572, 0.0023, 0.114]],
 "forces": [[293.0, 411.0, 829.0], [67.0, 40.0, 1556.0], [131.0, 403.0, -1401.0], [-1731.0, -335.0, -6.0], [1012.0, -1025.0, -225.0], [1107.0, 1288.0, 574.0], [1055.0, -1040.0, 864.0], [-226.0, 1322.0, -604.0], [92.0, 80.0, -760.0], [139.0, -164.0, 61.0], [-372.0, -431.0, -170.0], [241.0, 301.0, -480.0], [-259.0, -247.0, 394.0], [-141.0, 568.0, -520.0], [-722.0, -481.0, 255.0], [-355.0, -288.0, -553.0], [-158.0, 451.0, -403.0], [-174.0, -856.0, 589.0]]}

CSNC(=S)N[S@](C)=O

Energy above the relaxed shape: 204.5 kJ/mol

{"atoms": ["C", "S", "N", "C", "S", "N", "S", "C", "O", "H", "H", "H", "H", "H", "H", "H", "H"],
 "positions": [[-0.1027, 0.2877, 0.0252], [-0.2084, 0.1367, 0.0246], [-0.1362, 0.0605, -0.1101], [-0.0268, -0.0115, -0.0998], [0.0358, -0.0841, -0.2348], [0.027, -0.0453, 0.0063], [0.1798, -0.1072, 0.0437], [0.1206, -0.2704, 0.0496], [0.1945, -0.0736, 0.1918], [-0.1476, 0.3414, 0.1052], [-0.1165, 0.3506, -0.0656], [-0.006, 0.2692, 0.0502], [-0.1706, 0.085, -0.2065], [-0.0227, 0.0027, 0.1146], [0.2163, -0.3368, 0.0673], [0.048, -0.2862, 0.1323], [0.0808, -0.3091, -0.0449]],
 "forces": [[-3452.0, 511.0, -1022.0], [1074.0, 656.0, -827.0], [-2721.0, 1865.0, -332.0], [-379.0, -950.0, -5461.0], [598.0, -181.0, -1738.0], [-756.0, 2079.0, 10148.0], [256.0, 353.0, 2354.0], [1591.0, -3285.0, 232.0], [-112.0, -139.0, -2381.0], [-256.0, 735.0, 803.0], [213.0, -791.0, 482.0], [2705.0, -742.0, 366.0], [719.0, -652.0, 1498.0], [1683.0, -1626.0, -3740.0], [-1729.0, 1178.0, -1.0], [602.0, 418.0, -450.0], [-36.0, 573.0, 68.0]]}